# Calculated reaction enthalpies from bond strengths (gas phase, 298.15 K, bond dissociation enthalpies in kJ/mol, ±2 kJ/mol)

C=CC1CCC(=O)C(C(=O)O)C1 + hydrogen bromide (Br) → O=C(O)Br + C=CC1CCC(=O)CC1: ΔH 39.1 kJ/mol
  broken: C-C in C=CC1CCC(=O)C(C(=O)O)C1 344.5, Br-H in hydrogen bromide (Br) 364.7
  formed: C-Br in O=C(O)Br 287.7, C-H in C=CC1CCC(=O)CC1 382.4

C=CC1CCC(=O)C(C(=O)OC)C1 + hydrogen peroxide (OO) → methyl hydroperoxide (COO) + C=CC1CCC(=O)C(C(=O)O)C1: ΔH -11.8 kJ/mol
  broken: O-C in C=CC1CCC(=O)C(C(=O)OC)C1 419.3, O-O in hydrogen peroxide (OO) 209.5
  formed: O-O in methyl hydroperoxide (COO) 184.3, C-O in C=CC1CCC(=O)C(C(=O)O)C1 456.3

C=CC1CCC(=O)C(C(C)(C)C)C1 + hydrogen ([H][H]) → C=CC1CCC(=O)C(C(C)C)C1 + methane (C): ΔH -50.2 kJ/mol
  broken: C-C in C=CC1CCC(=O)C(C(C)(C)C)C1 355.1, H-H in hydrogen ([H][H]) 435.4
  formed: C-H in C=CC1CCC(=O)C(C(C)C)C1 402.7, C-H in methane (C) 438.0

C=CC1CCC(=O)C(C(C)C)C1 + methane (C) → C=CC1CCC(=O)C(C)C1 + propane (CCC): ΔH 11.9 kJ/mol
  broken: C-C in C=CC1CCC(=O)C(C(C)C)C1 327.2, C-H in methane (C) 438.0
  formed: C-C in C=CC1CCC(=O)C(C)C1 341.5, C-H in propane (CCC) 411.8